Calculated isomers (isolated molecules, 298.15 K)

**C12H17NO3Si (±1.1 kJ/mol)**

isomer	ΔH relative to the lowest isomer listed (kJ/mol)
C[Si](C)(C)CO/C=C/c1ccc([N+](=O)[O-])cc1	0
C[Si](C)(C)CO/C=C\c1ccc([N+](=O)[O-])cc1	0

**C10H15BBrF2NO2 (±1.1 kJ/mol)**

isomer	ΔH relative to the lowest isomer listed (kJ/mol)
C=C[C@]12[C@@H](Br)CC[C@]1(B(O)O)CCN2C(F)F	60
C=C[C@]12[C@@H](Br)CC[C@@]1(B(O)O)CCN2C(F)F	0
C=C[C@]12[C@H](Br)CC[C@@]1(B(O)O)CCN2C(F)F	10
C=C[C@]12[C@H](Br)CC[C@]1(B(O)O)CCN2C(F)F	57

**C4H7NO3 (±0.8 kJ/mol)**

isomer	ΔH relative to the lowest isomer listed (kJ/mol)
NC(=O)/C=C\C(O)O	1
NC(=O)/C=C/C(O)O	0

**C10H10BrN5O2 (±3 kJ/mol)**

isomer	ΔH relative to the lowest isomer listed (kJ/mol)
CCOc1ccc(Br)cc1C(=O)Nc1nn[nH]n1	0
Cc1nnc([N+](=O)[O-])c2c(NN)cc(Br)c(C)c12	341

**C10H8ClN (±0.9 kJ/mol)**

isomer	ΔH relative to the lowest isomer listed (kJ/mol)
C#CC/N=C\c1ccc(Cl)cc1	21
C#CC/N=C/c1ccc(Cl)cc1	0

**C6H8F3N3O2S2 (±1.1 kJ/mol)**

isomer	ΔH relative to the lowest isomer listed (kJ/mol)
O/N=C/S[C@H]1S[C@H]2NCN[C@@]12OC(F)(F)F	24
O/N=C/S[C@H]1S[C@@H]2NCN[C@@]12OC(F)(F)F	134
O/N=C\S[C@H]1S[C@H]2NCN[C@]12OC(F)(F)F	138
O/N=C\S[C@H]1S[C@H]2NCN[C@@]12OC(F)(F)F	0